Calculated positions (Å) and forces (kcal/mol/Å, ±0.2), distorted molecules. Atoms in the order of the SMILES, hydrogens last

**C=C[C@H](CCl)C[C@@H](C=C)C(N)=O**

Energy above the relaxed shape: 17.5 kcal/mol

Positions:
C1 0.892 1.616 -2.192
C2 1.414 1.275 -1.014
C3 0.690 1.400 0.293
C4 1.408 2.343 1.247
Cl5 3.365 1.636 1.801
C6 0.453 0.034 0.944
C7 -0.481 -0.860 0.135
C8 -0.530 -2.252 0.699
C9 -0.165 -3.345 0.030
C10 -1.899 -0.288 0.114
N11 -2.709 -0.831 -0.834
O12 -2.277 0.585 0.873
H13 1.452 1.507 -3.109
H14 -0.111 2.020 -2.265
H15 2.420 0.872 -0.969
H16 -0.283 1.864 0.112
H17 0.850 2.449 2.174
H18 1.557 3.319 0.795
H19 0.026 0.182 1.937
H20 1.408 -0.479 1.066
H21 -0.130 -0.919 -0.899
H22 -0.882 -2.338 1.723
H23 -0.210 -4.324 0.485
H24 0.202 -3.283 -0.987
H25 -3.688 -0.610 -0.784
H26 -2.442 -1.690 -1.279

Forces:
C1 -0.4 0.1 0.6
C2 0.3 0.0 -1.7
C3 18.8 -6.6 4.9
C4 21.2 -13.2 3.1
Cl5 -66.6 23.4 -19.2
C6 -0.9 -1.1 0.1
C7 0.1 -0.2 0.0
C8 -0.1 -0.4 0.5
C9 -0.1 0.6 0.1
C10 -0.7 -0.2 0.0
N11 0.3 -0.6 -0.4
O12 0.6 0.5 -0.3
H13 0.0 -0.1 0.0
H14 -0.1 0.1 -0.1
H15 -0.2 0.3 1.2
H16 -0.6 4.0 2.8
H17 12.7 -5.5 6.5
H18 15.1 -2.7 2.2
H19 0.0 -0.1 0.1
H20 0.6 1.0 0.0
H21 0.1 -0.1 -0.2
H22 0.1 0.1 -0.3
H23 0.0 0.0 0.0
H24 0.0 -0.1 0.0
H25 -0.2 0.1 0.1
H26 -0.1 0.4 0.3

**CP(C)COC(=N)Cc1ccccc1**

Energy above the relaxed shape: 138.0 kcal/mol

Positions:
C1 -3.356 -2.303 -1.697
P2 -3.650 -1.961 0.081
C3 -4.377 -0.159 0.008
C4 -1.940 -1.638 0.822
O5 -1.384 -0.709 -0.014
C6 -0.068 -0.379 0.438
N7 0.521 -0.931 1.434
C8 0.526 0.622 -0.592
C9 1.914 1.228 -0.158
C10 2.311 2.027 0.747
C11 3.434 2.633 1.050
C12 4.657 1.730 0.561
C13 4.301 0.617 -0.338
C14 3.106 0.367 -0.599
H15 -4.305 -2.382 -2.288
H16 -2.688 -3.151 -1.605
H17 -2.739 -1.374 -1.972
H18 -3.569 0.414 -0.426
H19 -5.332 -0.196 -0.524
H20 -4.446 0.211 1.074
H21 -2.083 -1.169 1.913
H22 -1.457 -2.535 0.778
H23 1.429 -0.575 1.632
H24 -0.079 1.590 -0.544
H25 0.454 0.429 -1.562
H26 1.313 2.728 1.077
H27 3.755 3.322 1.784
H28 5.735 1.955 0.953
H29 5.269 0.239 -0.660
H30 2.870 -0.496 -1.449

Forces:
C1 24.2 58.0 10.8
P2 -47.5 11.9 36.0
C3 30.1 -32.7 36.4
C4 -100.7 54.7 33.0
O5 94.4 37.0 15.6
C6 15.2 0.8 -38.1
N7 -59.8 4.4 -25.6
C8 7.2 108.7 145.2
C9 43.8 -215.4 -122.0
C10 -182.0 175.6 89.7
C11 210.9 -94.1 -20.0
C12 -63.2 54.5 28.7
C13 215.5 100.0 91.9
C14 -225.9 -64.0 -117.0
H15 26.2 -6.0 14.8
H16 -4.3 -10.2 -21.3
H17 -19.3 -34.4 -10.9
H18 -6.4 10.8 -15.2
H19 8.5 7.1 3.5
H20 -9.2 -11.8 -26.8
H21 8.0 -34.2 -50.7
H22 37.4 -54.7 12.0
H23 17.4 10.6 -6.6
H24 -1.4 -28.9 5.4
H25 2.9 -41.2 -91.5
H26 51.6 -38.5 -3.3
H27 -16.6 20.5 11.2
H28 -49.8 -11.1 -26.2
H29 -18.2 -26.7 -13.5
H30 11.0 49.3 54.4